Conformers, computed (isolated molecules, atoms numbered as in the SMILES, hydrogens last, ±0.4 kJ/mol)

**COC(=O)/C=C\CCN**

| conformer | shape | ΔE (kJ/mol) |
| --- | --- | --- |
| 1 | C1-O2-C3-O4 1°; O2-C3-C5-C6 167°; C5-C6-C7-C8 101°; C6-C7-C8-N9 -63°; C7-C8-N9-H19 -50° | 0.00 |
| 2 | C1-O2-C3-O4 0°; O2-C3-C5-C6 -171°; C5-C6-C7-C8 -88°; C6-C7-C8-N9 -180°; C7-C8-N9-H19 -67° | 2.78 |
| 3 | C1-O2-C3-O4 0°; O2-C3-C5-C6 169°; C5-C6-C7-C8 103°; C6-C7-C8-N9 61°; C7-C8-N9-H19 -172° | 4.56 |
| 4 | C1-O2-C3-O4 0°; O2-C3-C5-C6 171°; C5-C6-C7-C8 87°; C6-C7-C8-N9 60°; C7-C8-N9-H19 56° | 5.70 |

**COC(=O)/C=C/CCc1ccccc1**

| conformer | shape | ΔE (kJ/mol) |
| --- | --- | --- |
| 1 | C1-O2-C3-O4 1°; O2-C3-C5-C6 179°; C5-C6-C7-C8 -114°; C6-C7-C8-C9 68°; C7-C8-C9-C10 -97° | 0.00 |
| 2 | C1-O2-C3-O4 0°; O2-C3-C5-C6 -180°; C5-C6-C7-C8 -118°; C6-C7-C8-C9 180°; C7-C8-C9-C10 -90° | 0.99 |
| 3 | C1-O2-C3-O4 0°; O2-C3-C5-C6 -180°; C5-C6-C7-C8 0°; C6-C7-C8-C9 -180°; C7-C8-C9-C10 -89° | 1.08 |
| 4 | C1-O2-C3-O4 0°; O2-C3-C5-C6 179°; C5-C6-C7-C8 -120°; C6-C7-C8-C9 -64°; C7-C8-C9-C10 100° | 1.15 |
| 5 | C1-O2-C3-O4 0°; O2-C3-C5-C6 1°; C5-C6-C7-C8 -118°; C6-C7-C8-C9 -62°; C7-C8-C9-C10 -77° | 2.86 |

**COC(=O)/C=C\CCc1ccccc1**

| conformer | shape | ΔE (kJ/mol) |
| --- | --- | --- |
| 1 | C1-O2-C3-O4 0°; O2-C3-C5-C6 -172°; C5-C6-C7-C8 -86°; C6-C7-C8-C9 176°; C7-C8-C9-C10 104° | 0.00 |
| 2 | C1-O2-C3-O4 1°; O2-C3-C5-C6 170°; C5-C6-C7-C8 -112°; C6-C7-C8-C9 62°; C7-C8-C9-C10 -119° | 1.41 |
| 3 | C1-O2-C3-O4 0°; O2-C3-C5-C6 173°; C5-C6-C7-C8 89°; C6-C7-C8-C9 59°; C7-C8-C9-C10 81° | 1.66 |
| 4 | C1-O2-C3-O4 0°; O2-C3-C5-C6 168°; C5-C6-C7-C8 93°; C6-C7-C8-C9 60°; C7-C8-C9-C10 77° | 1.71 |

**COC(=O)/C=C/COc1ccccc1**

| conformer | shape | ΔE (kJ/mol) |
| --- | --- | --- |
| 1 | C1-O2-C3-O4 0°; O2-C3-C5-C6 179°; C5-C6-C7-O8 0°; C6-C7-O8-C9 180°; C7-O8-C9-C10 -179° | 0.00 |
| 2 | C1-O2-C3-O4 0°; O2-C3-C5-C6 -179°; C5-C6-C7-O8 1°; C6-C7-O8-C9 83°; C7-O8-C9-C10 171° | 0.72 |
| 3 | C1-O2-C3-O4 0°; O2-C3-C5-C6 0°; C5-C6-C7-O8 0°; C6-C7-O8-C9 -180°; C7-O8-C9-C10 1° | 3.33 |

**COC(=O)/C=C\COc1ccccc1**

| conformer | shape | ΔE (kJ/mol) |
| --- | --- | --- |
| 1 | C1-O2-C3-O4 0°; O2-C3-C5-C6 -179°; C5-C6-C7-O8 179°; C6-C7-O8-C9 -180°; C7-O8-C9-C10 180° | 0.00 |
| 2 | C1-O2-C3-O4 0°; O2-C3-C5-C6 177°; C5-C6-C7-O8 -174°; C6-C7-O8-C9 178°; C7-O8-C9-C10 2° | 0.18 |
| 3 | C1-O2-C3-O4 0°; O2-C3-C5-C6 178°; C5-C6-C7-O8 -178°; C6-C7-O8-C9 73°; C7-O8-C9-C10 -179° | 2.67 |
| 4 | C1-O2-C3-O4 0°; O2-C3-C5-C6 176°; C5-C6-C7-O8 -176°; C6-C7-O8-C9 74°; C7-O8-C9-C10 -1° | 2.67 |

**COC(=O)/C=C/CSC**

| conformer | shape | ΔE (kJ/mol) |
| --- | --- | --- |
| 1 | C1-O2-C3-O4 0°; O2-C3-C5-C6 178°; C5-C6-C7-S8 -113°; C6-C7-S8-C9 66° | 0.00 |
| 2 | C1-O2-C3-O4 -1°; O2-C3-C5-C6 -2°; C5-C6-C7-S8 -112°; C6-C7-S8-C9 67° | 1.73 |
| 3 | C1-O2-C3-O4 0°; O2-C3-C5-C6 -179°; C5-C6-C7-S8 -112°; C6-C7-S8-C9 -70° | 6.23 |
| 4 | C1-O2-C3-O4 0°; O2-C3-C5-C6 179°; C5-C6-C7-S8 114°; C6-C7-S8-C9 170° | 7.55 |
| 5 | C1-O2-C3-O4 0°; O2-C3-C5-C6 -180°; C5-C6-C7-S8 -1°; C6-C7-S8-C9 179° | 8.97 |